Calculated enthalpies of isomers of C15H24N2S (isolated molecules, 298.15 K, from a machine-learned potential, ±0.03 eV)

isomer: enthalpy above the lowest of these (eV)
NC[C@H]1[C@H](N)C[C@]2(C#C[C@@H]3CCCCS3)CC[C@H]12: 2.547
CN(C)[C@H]1CC[C@H](N(C)c2ccccc2)CCS1: 1.306
c1snnc1C[C@]12CCCCCC[C@@H]1CCCC2: 1.047
c1csc(CCC[C@H]2CN[C@@H]3CCCNC[C@H]23)c1: 0.860
CC[C@H]1CCC[C@@H]([C@H](C)C/C=N/c2ccns2)C1: 0.656
C[C@H]1C[C@H]2C[C@@](C)(CC(C)(C)c3ncns3)[C@H]2C1: 0.622
N#C[C@]1(CS[C@H]2CCCNC2)C[C@@H]2CCC[C@@H]2C1: 0.403
N[C@H]1CCC[C@H]1CCC[C@@H]1CCCc2ncsc21: 0.000